Reaction thermochemistry, calculated (gas phase, 298.15 K, ±3 kJ/mol):

{"reaction": "O=C(O)C(CCl)CB(O)O + water, O = O=C(O)C(CO)CB(O)O + hydrogen chloride, Cl", "type": "exchange of chlorine for hydroxyl", "heat_of_reaction_kj_per_mol": 29.2}
{"reaction": "CSC1NCC(C(F)F)CC1Cl = CSC1C=CC(C(F)F)CN1 + hydrogen chloride, Cl", "type": "loss of hydrogen chloride", "heat_of_reaction_kj_per_mol": 56.0}
{"reaction": "CSc1cccc2cc(S(C)(=O)=O)[nH]c12 + chlorine, ClCl = CSc1cc(Cl)cc2cc(S(C)(=O)=O)[nH]c12 + hydrogen chloride, Cl", "type": "chlorination of the aromatic ring", "heat_of_reaction_kj_per_mol": -119.2}
{"reaction": "C#CCNc1cccc(C#C)c1 + chlorine, ClCl = C#Cc1cccc(NC(Cl)C#C)c1 + hydrogen chloride, Cl", "type": "chlorination of a saturated carbon", "heat_of_reaction_kj_per_mol": -125.2}